Calculated reaction enthalpies from bond strengths (isolated molecules, 298.15 K, bond dissociation enthalpies in kJ/mol, machine-learned potential, ±2 kJ/mol)

COC(=O)c1cocn1 + hydrogen chloride, Cl → COC(=O)c1coc(Cl)n1 + hydrogen, [H][H]; broken C-H in COC(=O)c1cocn1 500, Cl-H in hydrogen chloride, Cl 431; formed C-Cl in COC(=O)c1coc(Cl)n1 417, H-H in hydrogen, [H][H] 435; ΔH 931 - 852 = 79 kJ/mol

C=C(O)CNC(C)=O + ammonia, N → C=C(N)CNC(C)=O + water, O; broken C-O in C=C(O)CNC(C)=O 477, N-H in ammonia, N 449; formed C-N in C=C(N)CNC(C)=O 438, O-H in water, O 496; ΔH 926 - 934 = -8 kJ/mol